Isomers, calculated (gas phase, 298.15 K)

**C13H22OS (±0.2 kcal/mol)**

{"isomer": "C1CC[C@H]2OCC[C@@H]3CCSC[C@]32CC1", "delta_h_relative_to_the_lowest_isomer_listed_kcal_per_mol": 5.3}
{"isomer": "C1CC[C@H]2OCC[C@@H]3CCSC[C@@]32CC1", "delta_h_relative_to_the_lowest_isomer_listed_kcal_per_mol": 4.6}
{"isomer": "C1CC[C@H]2OCC[C@H]3CCSC[C@]32CC1", "delta_h_relative_to_the_lowest_isomer_listed_kcal_per_mol": 0.5}
{"isomer": "C1CC[C@H]2OCC[C@H]3CCSC[C@@]32CC1", "delta_h_relative_to_the_lowest_isomer_listed_kcal_per_mol": 0.0}

**C6H8BrNO2 (±0.5 kcal/mol)**

{"isomer": "C=C(C)CC(=O)O/N=C\\Br", "delta_h_relative_to_the_lowest_isomer_listed_kcal_per_mol": 61.1}
{"isomer": "COC(=O)CC[C@H](Br)C#N", "delta_h_relative_to_the_lowest_isomer_listed_kcal_per_mol": 14.9}
{"isomer": "N#CC[C@H](Br)CCC(=O)O", "delta_h_relative_to_the_lowest_isomer_listed_kcal_per_mol": 0.0}

**C10H14FNO (±0.6 kcal/mol)**

{"isomer": "COC[C@H](CN)c1ccc(F)cc1", "delta_h_relative_to_the_lowest_isomer_listed_kcal_per_mol": 10.9}
{"isomer": "NC[C@H](CCO)c1ccc(F)cc1", "delta_h_relative_to_the_lowest_isomer_listed_kcal_per_mol": 0.0}

**C14H19NO2 (±0.3 kcal/mol)**

{"isomer": "O=C(c1ccc[nH]1)[C@]12CCCC[C@H]1CCOC2", "delta_h_relative_to_the_lowest_isomer_listed_kcal_per_mol": 2.0}
{"isomer": "O=C(c1ccc[nH]1)[C@]12CCCC[C@@H]1CCOC2", "delta_h_relative_to_the_lowest_isomer_listed_kcal_per_mol": 0.0}

**C12H15NS (±0.2 kcal/mol)**

{"isomer": "C(=N/[C@H]1CCCCS1)/c1ccccc1", "delta_h_relative_to_the_lowest_isomer_listed_kcal_per_mol": 5.5}
{"isomer": "C(=N\\[C@H]1CCCCS1)/c1ccccc1", "delta_h_relative_to_the_lowest_isomer_listed_kcal_per_mol": 0.0}

**C4H5F3O2S (±0.2 kcal/mol)**

{"isomer": "CS(=O)(=O)/C=C\\C(F)(F)F", "delta_h_relative_to_the_lowest_isomer_listed_kcal_per_mol": 6.2}
{"isomer": "CS(=O)(=O)/C=C/C(F)(F)F", "delta_h_relative_to_the_lowest_isomer_listed_kcal_per_mol": 0.0}

**C6H12BNO2 (±0.5 kcal/mol)**

{"isomer": "OB(O)[C@H]1C[N@@]1C1CCC1", "delta_h_relative_to_the_lowest_isomer_listed_kcal_per_mol": 16.6}
{"isomer": "OB(O)[C@H]1N[C@@H]1C1CCC1", "delta_h_relative_to_the_lowest_isomer_listed_kcal_per_mol": 12.6}
{"isomer": "C=C(/C=C\\B(O)O)N(C)C", "delta_h_relative_to_the_lowest_isomer_listed_kcal_per_mol": 3.8}
{"isomer": "CN(C)/C=C/C=C/B(O)O", "delta_h_relative_to_the_lowest_isomer_listed_kcal_per_mol": 0.0}

**C11H8BrNOS (±0.2 kcal/mol)**

{"isomer": "O/C(=C/c1ccnc(Br)c1)c1ccsc1", "delta_h_relative_to_the_lowest_isomer_listed_kcal_per_mol": 2.4}
{"isomer": "O/C(=C\\c1ccnc(Br)c1)c1ccsc1", "delta_h_relative_to_the_lowest_isomer_listed_kcal_per_mol": 0.0}